# Conformers (calculated, gas phase, atoms numbered as in the SMILES, hydrogens last, ±0.1 kcal/mol)

## C=CO[C@H](/C=C/C=O)c1ccc(C(F)(F)F)cc1

{"conformer": "1", "shape": "C1-C2-O3-C4 -3°; C2-O3-C4-C5 -165°; O3-C4-C5-C6 -1°; C5-C6-C7-O8 -180°; O3-C4-C9-C10 -143°", "energy_above_the_lowest_kcal_per_mol": 0.00}
{"conformer": "2", "shape": "C1-C2-O3-C4 -4°; C2-O3-C4-C5 -162°; O3-C4-C5-C6 -134°; C5-C6-C7-O8 179°; O3-C4-C9-C10 -148°", "energy_above_the_lowest_kcal_per_mol": 0.33}
{"conformer": "3", "shape": "C1-C2-O3-C4 -4°; C2-O3-C4-C5 -165°; O3-C4-C5-C6 128°; C5-C6-C7-O8 180°; O3-C4-C9-C10 -153°", "energy_above_the_lowest_kcal_per_mol": 0.38}
{"conformer": "4", "shape": "C1-C2-O3-C4 6°; C2-O3-C4-C5 -81°; O3-C4-C5-C6 -5°; C5-C6-C7-O8 -179°; O3-C4-C9-C10 46°", "energy_above_the_lowest_kcal_per_mol": 0.93}
{"conformer": "5", "shape": "C1-C2-O3-C4 -3°; C2-O3-C4-C5 -165°; O3-C4-C5-C6 -3°; C5-C6-C7-O8 -2°; O3-C4-C9-C10 -146°", "energy_above_the_lowest_kcal_per_mol": 1.60}

## C=CO[C@H](/C=C\C=O)c1ccc(C(F)(F)F)cc1

{"conformer": "1", "shape": "C1-C2-O3-C4 -3°; C2-O3-C4-C5 -166°; O3-C4-C5-C6 141°; C5-C6-C7-O8 16°; O3-C4-C9-C10 -150°", "energy_above_the_lowest_kcal_per_mol": 0.00}
{"conformer": "2", "shape": "C1-C2-O3-C4 -3°; C2-O3-C4-C5 -166°; O3-C4-C5-C6 142°; C5-C6-C7-O8 14°; O3-C4-C9-C10 -149°", "energy_above_the_lowest_kcal_per_mol": 0.01}
{"conformer": "3", "shape": "C1-C2-O3-C4 -1°; C2-O3-C4-C5 -77°; O3-C4-C5-C6 143°; C5-C6-C7-O8 13°; O3-C4-C9-C10 -149°", "energy_above_the_lowest_kcal_per_mol": 0.35}
{"conformer": "4", "shape": "C1-C2-O3-C4 -171°; C2-O3-C4-C5 -171°; O3-C4-C5-C6 142°; C5-C6-C7-O8 15°; O3-C4-C9-C10 -149°", "energy_above_the_lowest_kcal_per_mol": 1.37}
{"conformer": "5", "shape": "C1-C2-O3-C4 -166°; C2-O3-C4-C5 -171°; O3-C4-C5-C6 142°; C5-C6-C7-O8 15°; O3-C4-C9-C10 -148°", "energy_above_the_lowest_kcal_per_mol": 1.39}

## COC(=O)c1ccc(CC(=O)O)o1

{"conformer": "1", "shape": "C1-O2-C3-O4 0°; O2-C3-C5-C6 1°; C7-C8-C9-C10 5°; C8-C9-C10-O11 -3°; C9-C10-O12-H21 180°", "energy_above_the_lowest_kcal_per_mol": 0.00}
{"conformer": "2", "shape": "C1-O2-C3-O4 0°; O2-C3-C5-C6 180°; C7-C8-C9-C10 -1°; C8-C9-C10-O11 0°; C9-C10-O12-H21 180°", "energy_above_the_lowest_kcal_per_mol": 0.06}
{"conformer": "3", "shape": "C1-O2-C3-O4 0°; O2-C3-C5-C6 -179°; C7-C8-C9-C10 -104°; C8-C9-C10-O11 9°; C9-C10-O12-H21 -179°", "energy_above_the_lowest_kcal_per_mol": 0.17}
{"conformer": "4", "shape": "C1-O2-C3-O4 0°; O2-C3-C5-C6 -3°; C7-C8-C9-C10 103°; C8-C9-C10-O11 -11°; C9-C10-O12-H21 179°", "energy_above_the_lowest_kcal_per_mol": 0.26}
{"conformer": "5", "shape": "C1-O2-C3-O4 0°; O2-C3-C5-C6 178°; C7-C8-C9-C10 -118°; C8-C9-C10-O11 -137°; C9-C10-O12-H21 179°", "energy_above_the_lowest_kcal_per_mol": 0.49}

## C[Si](C)(C)[C@H]1COC(=O)[C@@H]1C(F)F

{"conformer": "1", "shape": "C1-Si2-C5-C6 157°; C8-C10-C11-F12 168°", "energy_above_the_lowest_kcal_per_mol": 0.00}
{"conformer": "2", "shape": "C1-Si2-C5-C6 63°; C8-C10-C11-F12 -65°", "energy_above_the_lowest_kcal_per_mol": 0.73}
{"conformer": "3", "shape": "C1-Si2-C5-C6 33°; C8-C10-C11-F12 75°", "energy_above_the_lowest_kcal_per_mol": 2.37}
{"conformer": "4", "shape": "C1-Si2-C5-C6 -178°; C8-C10-C11-F12 -56°", "energy_above_the_lowest_kcal_per_mol": 3.42}